Bond strengths, computed (isolated molecules, 298.15 K, ±1.9 kJ/mol):

C=CCS(=O)(=O)NCO:

| bond | radicals formed | bond dissociation enthalpy (kJ/mol) |
| --- | --- | --- |
| C-C | vinyl radical, [CH]=C + [CH2]S(=O)(=O)NCO | 431.3 |
| C-S | allyl radical, [CH2]C=C + O=[S](=O)NCO | 260.8 |
| N-S | C=CC[S](=O)=O + [NH]CO | 320.4 |
| C-N | C=CCS([NH])(=O)=O + [CH2]O | 384.3 |
| C-O | [CH2]NS(=O)(=O)CC=C + hydroxyl radical, [OH] | 396.7 |
| C-H | [CH]=CCS(=O)(=O)NCO + hydrogen atom, [H] | 469.9 |
| C-H | C=[C]CS(=O)(=O)NCO + hydrogen atom, [H] | 460.0 |
| C-H | C=C[CH]S(=O)(=O)NCO + hydrogen atom, [H] | 364.0 |
| N-H | C=CCS(=O)(=O)[N]CO + hydrogen atom, [H] | 439.3 |
| C-H | C=CCS(=O)(=O)N[CH]O + hydrogen atom, [H] | 410.2 |
| O-H | C=CCS(=O)(=O)NC[O] + hydrogen atom, [H] | 446.0 |

Cc1ccc(S)s1:

| bond | radicals formed | bond dissociation enthalpy (kJ/mol) |
| --- | --- | --- |
| C-C | methyl radical, [CH3] + Sc1cc[c]s1 | 450.5 |
| C-S | Cc1cc[c]s1 + sulfanyl radical, [SH] | 384.9 |
| C-H | [CH2]c1ccc(S)s1 + hydrogen atom, [H] | 362.2 |
| C-H | Cc1[c]cc(S)s1 + hydrogen atom, [H] | 481.8 |
| C-H | Cc1c[c]c(S)s1 + hydrogen atom, [H] | 485.4 |
| S-H | Cc1ccc([S])s1 + hydrogen atom, [H] | 307.7 |